Bond dissociation enthalpy by substituent, computed (gas phase, 298.15 K, from a machine-learned potential, ±0.5 kcal/mol)

substituent,molecule,product,bond dissociation enthalpy (kcal/mol)
acetoxy,CC(=O)OCCCCC[N+](=O)[O-],[CH2]CCOC(C)=O + [CH2]C[N+](=O)[O-],91.1
phenyl,O=[N+]([O-])CCCCCc1ccccc1,[CH2]C[N+](=O)[O-] + [CH2]CCc1ccccc1,91.3
carbamoyl,NC(=O)CCCCC[N+](=O)[O-],[CH2]CCC(N)=O + [CH2]C[N+](=O)[O-],91.8
H,CCCCC[N+](=O)[O-],[CH2]CC + [CH2]C[N+](=O)[O-],90.9
aminomethyl,NCCCCCC[N+](=O)[O-],[CH2]CCCN + [CH2]C[N+](=O)[O-],90.9
formyl,O=CCCCCC[N+](=O)[O-],[CH2]CCC=O + [CH2]C[N+](=O)[O-],91.0
methylsulfonyl,CS(=O)(=O)CCCCC[N+](=O)[O-],[CH2]CCS(C)(=O)=O + [CH2]C[N+](=O)[O-],91.3
ethynyl,C#CCCCCC[N+](=O)[O-],C#CCC[CH2] + [CH2]C[N+](=O)[O-],90.9

substituent,molecule,product,bond dissociation enthalpy (kcal/mol)
carboxymethyl,CC(=O)CC(=S)CC(=O)O,[CH2]C(C)=O + O=C(O)C[C]=S,81.1
H,CC(=O)CC=S,[CH2]C(C)=O + [CH]=S,78.2
hydroxymethyl,CC(=O)CC(=S)CO,[CH2]C(C)=O + OC[C]=S,79.8
methylsulfonyl,CC(=O)CC(=S)S(C)(=O)=O,[CH2]C(C)=O + CS(=O)(=O)[C]=S,80.3
trimethylsilyl,CC(=O)CC(=S)[Si](C)(C)C,[CH2]C(C)=O + C[Si](C)(C)[C]=S,71.3
methoxy,COC(=S)CC(C)=O,CO[C]=S + [CH2]C(C)=O,82.6
4-pyridyl,CC(=O)CC(=S)c1ccncc1,[CH2]C(C)=O + S=[C]c1ccncc1,75.7
4-chlorophenyl,CC(=O)CC(=S)c1ccc(Cl)cc1,[CH2]C(C)=O + S=[C]c1ccc(Cl)cc1,76.9

substituent,molecule,product,bond dissociation enthalpy (kcal/mol)
H,O=CCCCl,[CH]=O + [CH2]CCl,82.7
2-furyl,O=C(CCCl)c1ccco1,O=[C]c1ccco1 + [CH2]CCl,85.5
hydroxy,O=C(O)CCCl,O=[C]O + [CH2]CCl,91.9
methyl,CC(=O)CCCl,C[C]=O + [CH2]CCl,83.1
hydroxymethyl,O=C(CO)CCCl,O=[C]CO + [CH2]CCl,85.7
propynyl,CC#CC(=O)CCCl,CC#C[C]=O + [CH2]CCl,82.3
methoxy,COC(=O)CCCl,CO[C]=O + [CH2]CCl,92.9